Reaction enthalpies from bond strengths, calculated (isolated molecules, 298.15 K, bond dissociation enthalpies in kcal/mol, from a machine-learned potential, ±0.6 kcal/mol)

CC(=O)C1CCCC(C(C)(C)C)C1 + [H][H] (hydrogen) -> CC(C)C (isobutane) + CC(=O)C1CCCCC1 (acetylcyclohexane); broken C-C in CC(=O)C1CCCC(C(C)(C)C)C1 83.2, H-H in [H][H] (hydrogen) 104.1; formed C-H in CC(C)C (isobutane) 96.8, C-H in CC(=O)C1CCCCC1 (acetylcyclohexane) 98.7; ΔH 187.3 - 195.5 = -8.2 kcal/mol